Conformers, calculated (gas phase, atoms numbered as in the SMILES, hydrogens last, ±0.1 kcal/mol)

CC#CNC(=O)NOC:

conformer  shape                                                  energy above the lowest (kcal/mol)
1          C3-N4-C5-O6 -1°; N4-C5-N7-O8 -22°; C5-N7-O8-C9 125°    0.00
2          C3-N4-C5-O6 179°; N4-C5-N7-O8 160°; C5-N7-O8-C9 95°    0.81
3          C3-N4-C5-O6 -2°; N4-C5-N7-O8 26°; C5-N7-O8-C9 77°      1.59
4          C3-N4-C5-O6 -160°; N4-C5-N7-O8 39°; C5-N7-O8-C9 -134°  2.43
5          C3-N4-C5-O6 -3°; N4-C5-N7-O8 165°; C5-N7-O8-C9 94°     4.27

CC#CNC(=O)N[N+](=O)[O-]:

conformer  shape                                                                              energy above the lowest (kcal/mol)
1          C3-N4-C5-O6 0°; N4-C5-N7-N8 1°; C5-N7-N8-O9 180°; hydrogen bond N4-H···O10 1.90 Å  0.00
2          C3-N4-C5-O6 -179°; N4-C5-N7-N8 -178°; C5-N7-N8-O9 -2°                              4.22
3          C3-N4-C5-O6 165°; N4-C5-N7-N8 -64°; C5-N7-N8-O9 -162°                              4.75
4          C3-N4-C5-O6 -3°; N4-C5-N7-N8 172°; C5-N7-N8-O9 -48°                                6.89

CC#CNC(=O)N[Si](C)(C)C:

conformer  shape                                                   energy above the lowest (kcal/mol)
1          C3-N4-C5-O6 178°; N4-C5-N7-Si8 179°; C5-N7-Si8-C9 180°  0.00
2          C3-N4-C5-O6 -1°; N4-C5-N7-Si8 180°; C5-N7-Si8-C9 -180°  4.52
3          C3-N4-C5-O6 153°; N4-C5-N7-Si8 -34°; C5-N7-Si8-C9 108°  5.83
4          C3-N4-C5-O6 -179°; N4-C5-N7-Si8 1°; C5-N7-Si8-C9 63°    6.35
5          C3-N4-C5-O6 -1°; N4-C5-N7-Si8 27°; C5-N7-Si8-C9 53°     6.80